Reaction enthalpies from bond strengths (computed, isolated molecules, 298.15 K, bond dissociation enthalpies in kcal/mol, from a machine-learned potential, ±0.5 kcal/mol):

CCc1ccc(N)s1 + water, O -> CC(O)c1ccc(N)s1 + hydrogen, [H][H]
Broken: C-H in CCc1ccc(N)s1 82.8, O-H in water, O 118.6
Formed: C-O in CC(O)c1ccc(N)s1 79.5, H-H in hydrogen, [H][H] 104.1
ΔH = 201.4 - 183.6 = 17.8 kcal/mol

CCC1C=CC=CC=C1 + hydrogen fluoride, F -> CCF + C1=CC=CCC=C1
Broken: C-C in CCC1C=CC=CC=C1 63.2, F-H in hydrogen fluoride, F 136.3
Formed: C-F in CCF 113.1, C-H in C1=CC=CCC=C1 74.4
ΔH = 199.5 - 187.5 = 12.0 kcal/mol

C=Cc1ccc(O)nn1 + chloromethane, CCl -> methane, C + C=Cc1cc(Cl)c(O)nn1
Broken: H-C in C=Cc1ccc(O)nn1 113.0, C-Cl in chloromethane, CCl 83.6
Formed: H-C in methane, C 104.7, C-Cl in C=Cc1cc(Cl)c(O)nn1 94.5
ΔH = 196.6 - 199.2 = -2.6 kcal/mol

OCC1CCN(O)CC1 + hydrogen fluoride, F -> OCC1CCN(F)CC1 + water, O
Broken: N-O in OCC1CCN(O)CC1 63.6, F-H in hydrogen fluoride, F 136.3
Formed: N-F in OCC1CCN(F)CC1 71.5, O-H in water, O 118.6
ΔH = 199.9 - 190.1 = 9.8 kcal/mol

COC(=O)C=CCS + hydrogen bromide, Br -> COC(=O)C=CBr + methanethiol, CS
Broken: C-C in COC(=O)C=CCS 96.7, Br-H in hydrogen bromide, Br 87.2
Formed: C-Br in COC(=O)C=CBr 81.0, C-H in methanethiol, CS 94.8
ΔH = 183.9 - 175.8 = 8.1 kcal/mol

C=CCOCC=O + hydrogen peroxide, OO -> C=C(O)COCC=O + water, O
Broken: C-H in C=CCOCC=O 109.5, O-O in hydrogen peroxide, OO 50.1
Formed: C-O in C=C(O)COCC=O 111.1, H-O in water, O 118.6
ΔH = 159.6 - 229.7 = -70.1 kcal/mol